A distorted molecule: calculated positions (Å) and forces (eV/Å, ±0.009); atoms in the order of the SMILES, hydrogens last

# FC(F)(F)[C@H]1CC[C@@H](c2ccco2)CC1

Energy above the relaxed shape: 0.248 eV

F1: at (2.588, -2.748, 1.093); force (-0.003, -0.008, -0.005)
C2: at (1.638, -2.700, 0.149); force (-0.025, 0.027, 0.049)
F3: at (1.850, -3.739, -0.671); force (-0.002, 0.029, -0.005)
F4: at (0.465, -2.925, 0.763); force (0.015, -0.002, -0.007)
C5: at (1.658, -1.387, -0.592); force (-0.055, 0.295, -0.117)
C6: at (0.530, -1.317, -1.639); force (0.012, -0.027, 0.000)
C7: at (-0.690, -0.589, -1.089); force (0.246, 0.031, 0.107)
C8: at (-0.361, 0.878, -0.776); force (0.230, 0.585, 0.448)
C9: at (-1.278, 1.414, 0.270); force (-0.153, -0.031, -0.061)
C10: at (-2.178, 0.860, 1.125); force (0.010, 0.037, 0.013)
C11: at (-2.710, 1.935, 1.911); force (0.006, 0.040, 0.000)
C12: at (-2.096, 3.058, 1.474); force (-0.016, -0.037, 0.004)
O13: at (-1.220, 2.764, 0.474); force (0.010, -0.021, 0.002)
C14: at (1.125, 1.106, -0.300); force (-0.341, -4.836, -3.573)
C15: at (1.589, -0.208, 0.390); force (-0.039, 0.791, 0.275)
H16: at (2.623, -1.370, -1.101); force (0.002, -0.007, -0.012)
H17: at (0.262, -2.321, -1.969); force (-0.002, 0.002, -0.008)
H18: at (0.902, -0.792, -2.520); force (-0.002, 0.012, -0.006)
H19: at (-1.519, -0.640, -1.795); force (0.015, 0.046, 0.006)
H20: at (-1.017, -1.098, -0.183); force (0.001, 0.002, -0.006)
H21: at (-0.515, 1.476, -1.677); force (0.011, 0.006, -0.023)
H22: at (-2.439, -0.180, 1.194); force (-0.006, -0.014, -0.004)
H23: at (-3.448, 1.874, 2.690); force (0.001, 0.003, 0.002)
H24: at (-2.164, 4.094, 1.748); force (-0.002, 0.004, 0.005)
H25: at (1.737, 1.185, -1.236); force (-0.302, 0.322, 0.799)
H26: at (1.227, 1.925, 0.267); force (0.333, 2.898, 2.058)
H27: at (2.563, -0.050, 0.849); force (0.033, -0.100, 0.052)
H28: at (0.889, -0.432, 1.198); force (0.026, -0.046, 0.009)

Bond to hydrogen, length, relaxed length, force on H away from its neighbour:
C5–H16 1.091 1.091 0.007
C6–H17 1.090 1.090 0.001
C6–H18 1.091 1.091 0.010
C7–H19 1.090 1.090 -0.017
C7–H20 1.089 1.089 -0.006
C8–H21 1.092 1.092 0.021
C10–H22 1.074 1.074 0.015
C11–H23 1.075 1.075 0.001
C12–H24 1.074 1.074 0.005
C14–H25 1.121 1.093 -0.809
C14–H26 1.001 1.089 3.570
C15–H27 1.088 1.088 0.037
C15–H28 1.092 1.092 -0.001